Calculated vibrations (isolated molecules, harmonic)

CC(=O)O[C@H](O)[C@@H](O)CC(F)(F)F, C6H9F3O4

Vibrational wavenumbers, cm⁻¹: 17, 42, 57, 70, 115, 136, 154, 160, 251, 274, 301, 351, 369, 384, 392, 476, 535, 545, 560, 591, 615, 669, 698, 737, 857, 871, 931, 970, 1004, 1051, 1076, 1082, 1094, 1129, 1171, 1207, 1222, 1283, 1292, 1303, 1334, 1366, 1399, 1417, 1428, 1444, 1479, 1482, 1487, 1492, 1781, 3068, 3084, 3102, 3111, 3143, 3145, 3185, 3773, 3796
Zero-point energy: 428.0 kJ/mol
Entropy at 298.15 K (vibrations below 60 cm^-1 counted as 60): 488.5 J/(mol K)
Rotational constants (GHz): 1.453, 0.400, 0.375

CC(=O)O[C@H](O)[C@@H](O)CC(N)=O, C6H11NO5

Vibrational wavenumbers, cm⁻¹: 33, 53, 60, 71, 91, 131, 155, 197, 210, 232, 267, 341, 379, 449, 488, 518, 539, 564, 599, 618, 623, 665, 692, 706, 866, 909, 929, 963, 1029, 1054, 1076, 1084, 1101, 1138, 1157, 1239, 1261, 1275, 1294, 1306, 1393, 1400, 1421, 1424, 1448, 1464, 1480, 1487, 1513, 1631, 1744, 1780, 3019, 3057, 3067, 3089, 3112, 3143, 3183, 3610, 3712, 3753, 3788
Zero-point energy: 485.0 kJ/mol
Entropy at 298.15 K (vibrations below 60 cm^-1 counted as 60): 485.0 J/(mol K)
Rotational constants (GHz): 1.917, 0.437, 0.434